## Calculated reaction enthalpies from bond strengths (gas phase, 298.15 K, bond dissociation enthalpies in kJ/mol, ±2 kJ/mol)

c1cnc2cscc2n1 + chlorine (ClCl) -> hydrogen chloride (Cl) + Clc1scc2nccnc12
Broken: H-C in c1cnc2cscc2n1 497.4, Cl-Cl in chlorine (ClCl) 242.0
Formed: H-Cl in hydrogen chloride (Cl) 431.1, C-Cl in Clc1scc2nccnc12 409.1
ΔH = 739.4 - 840.2 = -100.8 kJ/mol